Heats of reaction (computed, gas phase, 298.15 K, ±3 kJ/mol):

{"reaction": "NCc1nccs1 + chlorine (ClCl) -> NCc1nc(Cl)cs1 + hydrogen chloride (Cl)", "type": "chlorination of the aromatic ring", "reaction_enthalpy_kj_per_mol": -116, "delta_g_kj_per_mol": -114}
{"reaction": "NCc1nccs1 + chlorine (ClCl) -> NCc1ncc(Cl)s1 + hydrogen chloride (Cl)", "type": "chlorination of the aromatic ring", "reaction_enthalpy_kj_per_mol": -102, "delta_g_kj_per_mol": -100}
{"reaction": "NCc1nccs1 + nitric acid (O[N+](=O)[O-]) -> NCc1ncc([N+](=O)[O-])s1 + water (O)", "type": "nitration of the aromatic ring with nitric acid", "reaction_enthalpy_kj_per_mol": -101, "delta_g_kj_per_mol": -96}
{"reaction": "NCc1nccs1 + nitric acid (O[N+](=O)[O-]) -> NCc1nc([N+](=O)[O-])cs1 + water (O)", "type": "nitration of the aromatic ring with nitric acid", "reaction_enthalpy_kj_per_mol": -112, "delta_g_kj_per_mol": -106}
{"reaction": "Cc1ccc(NC(=S)NCl)cc1 + chlorine (ClCl) -> Cc1ccc(NC(=S)NCl)c(Cl)c1 + hydrogen chloride (Cl)", "type": "chlorination of the aromatic ring", "reaction_enthalpy_kj_per_mol": -124, "delta_g_kj_per_mol": -121}
{"reaction": "Cc1ccc(NC(=S)NCl)cc1 + nitric acid (O[N+](=O)[O-]) -> Cc1ccc(NC(=S)NCl)cc1[N+](=O)[O-] + water (O)", "type": "nitration of the aromatic ring with nitric acid", "reaction_enthalpy_kj_per_mol": -117, "delta_g_kj_per_mol": -107}
{"reaction": "Cc1ccc(NC(=S)NCl)cc1 + chlorine (ClCl) -> Cc1ccc(NC(=S)NCl)cc1Cl + hydrogen chloride (Cl)", "type": "chlorination of the aromatic ring", "reaction_enthalpy_kj_per_mol": -124, "delta_g_kj_per_mol": -119}
{"reaction": "Cc1ccc(NC(=S)NCl)cc1 + nitric acid (O[N+](=O)[O-]) -> Cc1ccc(NC(=S)NCl)c([N+](=O)[O-])c1 + water (O)", "type": "nitration of the aromatic ring with nitric acid", "reaction_enthalpy_kj_per_mol": -121, "delta_g_kj_per_mol": -113}
{"reaction": "CS(=O)(=O)C1CC(Br)C(=O)O1 + chlorine (ClCl) -> O=C1OC(S(=O)(=O)CCl)CC1Br + hydrogen chloride (Cl)", "type": "chlorination of a saturated carbon", "reaction_enthalpy_kj_per_mol": -93, "delta_g_kj_per_mol": -89}
{"reaction": "CS(=O)(=O)C1CC(Br)C(=O)O1 + ammonia (N) -> CS(=O)(=O)C1CC(N)C(=O)O1 + hydrogen bromide (Br)", "type": "exchange of bromine for amino", "reaction_enthalpy_kj_per_mol": -1, "delta_g_kj_per_mol": 2}
{"reaction": "CS(=O)(=O)C1CC(Br)C(=O)O1 + chlorine (ClCl) -> CS(=O)(=O)C1(Cl)CC(Br)C(=O)O1 + hydrogen chloride (Cl)", "type": "chlorination of a saturated carbon", "reaction_enthalpy_kj_per_mol": -109, "delta_g_kj_per_mol": -106}
{"reaction": "CS(=O)(=O)C1CC(Br)C(=O)O1 + hydrogen chloride (Cl) -> CS(=O)(=O)C1CC(Cl)C(=O)O1 + hydrogen bromide (Br)", "type": "exchange of bromine for chlorine", "reaction_enthalpy_kj_per_mol": 9, "delta_g_kj_per_mol": 9}